## Calculated isomers of C16H17N3O4 (isolated molecules, 298.15 K, machine-learned potential, ±1.4 kJ/mol)

isomer                                                 relative enthalpy (kJ/mol)
CC(C)[C@@]1(C#N)CC[C@@H](O)[C@@H]1OC(=O)c1ccc2onnc2c1  0
CC(C)[C@@]1(C#N)CC[C@H](O)[C@H]1OC(=O)c1ccc2onnc2c1    8
CC(C)[C@@]1(C#N)CC[C@H](O)[C@@H]1OC(=O)c1ccc2onnc2c1   9
CC(C)[C@@]1(C#N)CC[C@@H](O)[C@H]1OC(=O)c1ccc2onnc2c1   10